Calculated reaction enthalpies from bond strengths (isolated molecules, 298.15 K, bond dissociation enthalpies in kJ/mol, machine-learned potential, ±2 kJ/mol)

O=CC1CC(=O)N(F)C1 + F → FF + O=CC1CNC(=O)C1
Broken: F-N in O=CC1CC(=O)N(F)C1 293, F-H in F 570
Formed: F-F in FF 160, N-H in O=CC1CNC(=O)C1 454
ΔH = 863 - 614 = 249 kJ/mol